**Bond dissociation enthalpy by substituent, calculated (isolated molecules, 298.15 K, from a machine-learned potential, ±0.02 eV)**

| substituent | molecule | product | bond dissociation enthalpy (eV) |
| --- | --- | --- | --- |
| dimethylamino | CN(C)c1nccc(Cc2ccccc2)n1 | CN(C)c1n[c]cc(Cc2ccccc2)n1 + [H] | 4.580 |
| tert-butyl | CC(C)(C)c1nccc(Cc2ccccc2)n1 | CC(C)(C)c1n[c]cc(Cc2ccccc2)n1 + [H] | 4.597 |
| isopropyl | CC(C)c1nccc(Cc2ccccc2)n1 | CC(C)c1n[c]cc(Cc2ccccc2)n1 + [H] | 4.599 |
| cyclopropyl | c1ccc(Cc2ccnc(C3CC3)n2)cc1 | [c]1cc(Cc2ccccc2)nc(C2CC2)n1 + [H] | 4.605 |
| ethyl | CCc1nccc(Cc2ccccc2)n1 | CCc1n[c]cc(Cc2ccccc2)n1 + [H] | 4.605 |
| methyl | Cc1nccc(Cc2ccccc2)n1 | Cc1n[c]cc(Cc2ccccc2)n1 + [H] | 4.608 |
| vinyl | C=Cc1nccc(Cc2ccccc2)n1 | C=Cc1n[c]cc(Cc2ccccc2)n1 + [H] | 4.609 |
| H | c1ccc(Cc2ccncn2)cc1 | [c]1cc(Cc2ccccc2)ncn1 + [H] | 4.612 |
| aminomethyl | NCc1nccc(Cc2ccccc2)n1 | NCc1n[c]cc(Cc2ccccc2)n1 + [H] | 4.618 |
| mercapto | Sc1nccc(Cc2ccccc2)n1 | Sc1n[c]cc(Cc2ccccc2)n1 + [H] | 4.626 |
| amino | Nc1nccc(Cc2ccccc2)n1 | Nc1n[c]cc(Cc2ccccc2)n1 + [H] | 4.626 |
| acetamido | CC(=O)Nc1nccc(Cc2ccccc2)n1 | CC(=O)Nc1n[c]cc(Cc2ccccc2)n1 + [H] | 4.627 |
| methylthio | CSc1nccc(Cc2ccccc2)n1 | CSc1n[c]cc(Cc2ccccc2)n1 + [H] | 4.633 |
| ethynyl | C#Cc1nccc(Cc2ccccc2)n1 | C#Cc1n[c]cc(Cc2ccccc2)n1 + [H] | 4.633 |
| methoxy | COc1nccc(Cc2ccccc2)n1 | COc1n[c]cc(Cc2ccccc2)n1 + [H] | 4.634 |
| hydroxymethyl | OCc1nccc(Cc2ccccc2)n1 | OCc1n[c]cc(Cc2ccccc2)n1 + [H] | 4.635 |
| formyl | O=Cc1nccc(Cc2ccccc2)n1 | O=Cc1n[c]cc(Cc2ccccc2)n1 + [H] | 4.639 |
| methoxycarbonyl | COC(=O)c1nccc(Cc2ccccc2)n1 | COC(=O)c1n[c]cc(Cc2ccccc2)n1 + [H] | 4.639 |
| hydroxy | Oc1nccc(Cc2ccccc2)n1 | Oc1n[c]cc(Cc2ccccc2)n1 + [H] | 4.642 |
| acetyl | CC(=O)c1nccc(Cc2ccccc2)n1 | CC(=O)c1n[c]cc(Cc2ccccc2)n1 + [H] | 4.642 |
| carbamoyl | NC(=O)c1nccc(Cc2ccccc2)n1 | NC(=O)c1n[c]cc(Cc2ccccc2)n1 + [H] | 4.651 |
| cyano | N#Cc1nccc(Cc2ccccc2)n1 | N#Cc1n[c]cc(Cc2ccccc2)n1 + [H] | 4.665 |
| fluoro | Fc1nccc(Cc2ccccc2)n1 | Fc1n[c]cc(Cc2ccccc2)n1 + [H] | 4.666 |
| bromo | Brc1nccc(Cc2ccccc2)n1 | Brc1n[c]cc(Cc2ccccc2)n1 + [H] | 4.667 |
| chloro | Clc1nccc(Cc2ccccc2)n1 | Clc1n[c]cc(Cc2ccccc2)n1 + [H] | 4.668 |
| acetoxy | CC(=O)Oc1nccc(Cc2ccccc2)n1 | CC(=O)Oc1n[c]cc(Cc2ccccc2)n1 + [H] | 4.679 |
| trifluoromethyl | FC(F)(F)c1nccc(Cc2ccccc2)n1 | FC(F)(F)c1n[c]cc(Cc2ccccc2)n1 + [H] | 4.685 |
| methylsulfonyl | CS(=O)(=O)c1nccc(Cc2ccccc2)n1 | CS(=O)(=O)c1n[c]cc(Cc2ccccc2)n1 + [H] | 4.689 |
| carboxy | O=C(O)c1nccc(Cc2ccccc2)n1 | O=C(O)c1n[c]cc(Cc2ccccc2)n1 + [H] | 4.696 |
| nitro | O=[N+]([O-])c1nccc(Cc2ccccc2)n1 | O=[N+]([O-])c1n[c]cc(Cc2ccccc2)n1 + [H] | 4.720 |

| substituent | molecule | product | bond dissociation enthalpy (eV) |
| --- | --- | --- | --- |
| methylsulfonyl | CS(=O)(=O)CNCC1CC1 | CS(=O)(=O)CN[CH]C1CC1 + [H] | 3.922 |
| acetamido | CC(=O)NCNCC1CC1 | CC(=O)NCN[CH]C1CC1 + [H] | 3.922 |
| hydroxy | OCNCC1CC1 | OCN[CH]C1CC1 + [H] | 3.935 |
| H | CNCC1CC1 | CN[CH]C1CC1 + [H] | 3.947 |
| cyclopropyl | C1CC1CNCC1CC1 | [CH](NCC1CC1)C1CC1 + [H] | 3.948 |
| ethyl | CCCNCC1CC1 | CCCN[CH]C1CC1 + [H] | 3.950 |
| aminomethyl | NCCNCC1CC1 | NCCN[CH]C1CC1 + [H] | 3.951 |
| methyl | CCNCC1CC1 | CCN[CH]C1CC1 + [H] | 3.952 |
| amino | NCNCC1CC1 | NCN[CH]C1CC1 + [H] | 3.954 |
| isopropyl | CC(C)CNCC1CC1 | CC(C)CN[CH]C1CC1 + [H] | 3.955 |
| acetyl | CC(=O)CNCC1CC1 | CC(=O)CN[CH]C1CC1 + [H] | 3.958 |
| benzyl | c1ccc(CCNCC2CC2)cc1 | [CH](NCCc1ccccc1)C1CC1 + [H] | 3.960 |
| formyl | O=CCNCC1CC1 | O=CCN[CH]C1CC1 + [H] | 3.962 |
| vinyl | C=CCNCC1CC1 | C=CCN[CH]C1CC1 + [H] | 3.963 |
| dimethylamino | CN(C)CNCC1CC1 | CN(C)CN[CH]C1CC1 + [H] | 3.963 |
| phenyl | c1ccc(CNCC2CC2)cc1 | [CH](NCc1ccccc1)C1CC1 + [H] | 3.964 |
| tert-butyl | CC(C)(C)CNCC1CC1 | CC(C)(C)CN[CH]C1CC1 + [H] | 3.965 |
| methylthio | CSCNCC1CC1 | CSCN[CH]C1CC1 + [H] | 3.966 |
| mercapto | SCNCC1CC1 | SCN[CH]C1CC1 + [H] | 3.976 |
| trifluoromethyl | FC(F)(F)CNCC1CC1 | FC(F)(F)CN[CH]C1CC1 + [H] | 3.983 |
| hydroxymethyl | OCCNCC1CC1 | OCCN[CH]C1CC1 + [H] | 3.987 |
| carboxy | O=C(O)CNCC1CC1 | O=C(O)CN[CH]C1CC1 + [H] | 3.988 |
| acetoxy | CC(=O)OCNCC1CC1 | CC(=O)OCN[CH]C1CC1 + [H] | 3.994 |
| methoxy | COCNCC1CC1 | COCN[CH]C1CC1 + [H] | 3.995 |
| methoxycarbonyl | COC(=O)CNCC1CC1 | COC(=O)CN[CH]C1CC1 + [H] | 3.997 |
| carbamoyl | NC(=O)CNCC1CC1 | NC(=O)CN[CH]C1CC1 + [H] | 4.009 |
| ethynyl | C#CCNCC1CC1 | C#CCN[CH]C1CC1 + [H] | 4.028 |
| bromo | BrCNCC1CC1 | BrCN[CH]C1CC1 + [H] | 4.031 |
| cyano | N#CCNCC1CC1 | N#CCN[CH]C1CC1 + [H] | 4.035 |
| chloro | ClCNCC1CC1 | ClCN[CH]C1CC1 + [H] | 4.041 |
| nitro | O=[N+]([O-])CNCC1CC1 | O=[N+]([O-])CN[CH]C1CC1 + [H] | 4.052 |
| fluoro | FCNCC1CC1 | FCN[CH]C1CC1 + [H] | 4.063 |

| substituent | molecule | product | bond dissociation enthalpy (eV) |
| --- | --- | --- | --- |
| trimethylsilyl | C[Si](C)(C)C(O)CCc1ccccc1 | C[Si](C)(C)[C](O)CCc1ccccc1 + [H] | 3.766 |
| methylthio | CSC(O)CCc1ccccc1 | CS[C](O)CCc1ccccc1 + [H] | 3.954 |
| chloromethyl | OC(CCl)CCc1ccccc1 | O[C](CCl)CCc1ccccc1 + [H] | 4.056 |
| fluoromethyl | OC(CF)CCc1ccccc1 | O[C](CF)CCc1ccccc1 + [H] | 4.076 |
| methyl | CC(O)CCc1ccccc1 | C[C](O)CCc1ccccc1 + [H] | 4.077 |
| amino | NC(O)CCc1ccccc1 | N[C](O)CCc1ccccc1 + [H] | 4.080 |
| H | OCCCc1ccccc1 | O[CH]CCc1ccccc1 + [H] | 4.097 |
| cyanomethyl | N#CCC(O)CCc1ccccc1 | N#CC[C](O)CCc1ccccc1 + [H] | 4.098 |
| ethyl | CCC(O)CCc1ccccc1 | CC[C](O)CCc1ccccc1 + [H] | 4.103 |
| hydroxy | OC(O)CCc1ccccc1 | O[C](O)CCc1ccccc1 + [H] | 4.116 |
| methoxy | COC(O)CCc1ccccc1 | CO[C](O)CCc1ccccc1 + [H] | 4.198 |